Relaxed molecules: calculated positions (Å); atoms in the order of the SMILES, hydrogens last

C#C[C@@H](O)CC(=O)C[N+](=O)[O-]

Double bonds: C6=O7, N9=O10
Triple bond: C1#C2

Angles: C1–C2–C3 179°, C2–C3–O4 113°, C2–C3–C5 111°, O4–C3–C5 112°, C3–C5–C6 113°, C5–C6–O7 124°, C5–C6–C8 119°, O7–C6–C8 117°, C6–C8–N9 112°, C8–N9–O10 117°, C8–N9–O11 118°, O10–N9–O11 126°

C3 [C@@H]: H13, O4, C5 clockwise seen from C2

atom	x (Å)	y (Å)	z (Å)
C1	-0.855	1.969	-2.471
C2	-0.240	1.879	-1.439
C3	0.518	1.746	-0.186
O4	-0.050	2.485	0.872
C5	0.702	0.274	0.187
C6	-0.593	-0.412	0.524
O7	-1.643	0.166	0.678
C8	-0.611	-1.932	0.690
N9	0.751	-2.520	0.648
O10	1.400	-2.483	1.683
O11	1.143	-2.959	-0.422
H12	-1.402	2.065	-3.376
H13	1.508	2.173	-0.343
H14	-0.949	2.159	0.981
H15	1.351	0.201	1.064
H16	1.197	-0.268	-0.622
H17	-1.044	-2.173	1.655
H18	-1.183	-2.368	-0.123

Nc1ccc(C(=C=O)COc2ccccc2)cc1

Double bonds: C6=C7, C7=O8
Aromatic bonds: C2:C3, C2:C18, C3:C4, C4:C5, C5:C17, C11:C12, C11:C16, C12:C13, C13:C14, C14:C15, C15:C16, C17:C18

Angles: N1–C2–C3 121°, N1–C2–C18 121°, C3–C2–C18 118°, C2–C3–C4 121°, C3–C4–C5 121°, C4–C5–C6 120°, C4–C5–C17 118°, C6–C5–C17 122°, C5–C6–C7 121°, C5–C6–C9 122°, C7–C6–C9 117°, C6–C7–O8 179°, C6–C9–O10 113°, C9–O10–C11 118°, O10–C11–C12 125°, O10–C11–C16 115°, C12–C11–C16 120°, C11–C12–C13 119°, C12–C13–C14 121°, C13–C14–C15 119°, C14–C15–C16 120°, C11–C16–C15 120°, C5–C17–C18 121°, C2–C18–C17 121°

atom	x (Å)	y (Å)	z (Å)
N1	-1.386	4.817	1.662
C2	-0.711	3.674	1.226
C3	-0.870	2.454	1.881
C4	-0.156	1.331	1.482
C5	0.754	1.398	0.426
C6	1.523	0.204	0.026
C7	2.147	0.164	-1.137
O8	2.714	0.124	-2.152
C9	1.626	-1.009	0.908
O10	0.403	-1.730	1.022
C11	-0.052	-2.408	-0.072
C12	0.725	-2.744	-1.176
C13	0.154	-3.469	-2.221
C14	-1.176	-3.859	-2.174
C15	-1.945	-3.520	-1.063
C16	-1.391	-2.797	-0.019
C17	0.914	2.625	-0.224
C18	0.194	3.743	0.164
H19	-2.247	4.625	2.148
H20	-1.525	5.510	0.946
H21	-1.565	2.379	2.707
H22	-0.326	0.391	1.988
H23	2.433	-1.667	0.584
H24	1.839	-0.692	1.927
H25	1.766	-2.465	-1.243
H26	0.764	-3.723	-3.076
H27	-1.610	-4.418	-2.989
H28	-2.983	-3.817	-1.011
H29	-1.974	-2.521	0.847
H30	1.620	2.717	-1.041
H31	0.344	4.683	-0.351

C#CCCC#CCC(C)=O

Double bond: C8=O10
Triple bonds: C1#C2, C5#C6

Angles: C1–C2–C3 179°, C2–C3–C4 112°, C3–C4–C5 112°, C4–C5–C6 178°, C5–C6–C7 178°, C6–C7–C8 114°, C7–C8–C9 117°, C7–C8–O10 120°, C9–C8–O10 123°

atom	x (Å)	y (Å)	z (Å)
C1	2.657	-1.151	-0.191
C2	1.654	-1.789	-0.395
C3	0.434	-2.544	-0.665
C4	-0.556	-1.761	-1.541
C5	-1.024	-0.543	-0.886
C6	-1.388	0.453	-0.311
C7	-1.779	1.660	0.410
C8	-0.762	2.111	1.458
C9	0.692	1.969	1.111
O10	-1.144	2.587	2.501
H11	3.543	-0.597	-0.006
H12	-0.046	-2.804	0.278
H13	0.693	-3.477	-1.167
H14	-1.408	-2.403	-1.769
H15	-0.079	-1.508	-2.487
H16	-2.737	1.536	0.912
H17	-1.885	2.488	-0.296
H18	1.296	2.476	1.856
H19	0.954	0.912	1.063
H20	0.885	2.380	0.119

C=CC/C(C[SiH3])=N\O

Double bonds: C1=C2, C4=N7

Angles: C1–C2–C3 124°, C2–C3–C4 110°, C3–C4–C5 119°, C3–C4–N7 124°, C5–C4–N7 117°, C4–C5–Si6 113°, C4–N7–O8 111°

C4=N7 E: C5 and O8 on opposite sides

atom	x (Å)	y (Å)	z (Å)
C1	1.693	-1.990	-1.252
C2	1.408	-0.691	-1.320
C3	0.042	-0.119	-1.074
C4	0.065	0.755	0.153
C5	-0.289	0.153	1.475
Si6	-2.145	-0.043	1.711
N7	0.395	1.990	0.150
O8	0.708	2.434	-1.153
H9	2.694	-2.356	-1.426
H10	0.927	-2.723	-1.028
H11	2.188	0.027	-1.544
H12	-0.673	-0.929	-0.923
H13	-0.276	0.475	-1.929
H14	0.093	0.782	2.279
H15	0.183	-0.829	1.561
H16	-2.412	-0.718	2.996
H17	-2.793	1.281	1.706
H18	-2.714	-0.859	0.619
H19	0.909	3.360	-1.000